**Calculated reaction enthalpies from bond strengths (gas phase, 298.15 K, bond dissociation enthalpies in kcal/mol, from a machine-learned potential, ±0.5 kcal/mol)**

CSc1cc(Cl)no1 + water (O) → Oc1cc(Cl)no1 + methanethiol (CS): ΔH 6.1 kcal/mol
  broken: C-S in CSc1cc(Cl)no1 92.8, O-H in water (O) 118.6
  formed: C-O in Oc1cc(Cl)no1 119.2, S-H in methanethiol (CS) 86.1

CC(=O)c1cnno1 + hydrogen chloride (Cl) → chloromethane (CCl) + O=Cc1cnno1: ΔH 16.1 kcal/mol
  broken: C-C in CC(=O)c1cnno1 89.5, Cl-H in hydrogen chloride (Cl) 103.0
  formed: C-Cl in chloromethane (CCl) 83.6, C-H in O=Cc1cnno1 92.8